Ladder of single atoms of Be and O, Be8O9, calculated

Start (Å):
O -0.05 -0.02 -0.02
Be -0.02 1.38 -0.05
O -0.04 2.83 0.07
Be 0.01 4.29 -0.02
O 0.03 5.66 0.05
Be 0.11 7.05 -0.12
O -0.04 8.47 -0.04
Be 2.96 -0.08 -0.01
O 2.91 1.49 0.06
Be 2.91 2.77 0.02
O 3.04 4.22 -0.01
Be 3.03 5.64 -0.02
O 2.96 7.14 0.04
Be 2.97 8.43 -0.03
O 1.52 1.59 0.07
Be 1.63 4.38 0.09
O 1.55 7.19 -0.05

Relaxed: Be8O9
Energy released: 32.5 eV, ±2%

Relaxed positions (Å):
O (0.67, 0.94, -1.12); Be (-0.32, 1.93, -0.77); O (-0.92, 3.10, -0.22); Be (-0.08, 3.76, 0.78); O (0.38, 5.37, 0.87); Be (0.46, 6.35, -0.20); O (1.21, 7.67, -0.58); Be (1.96, 1.19, -0.53); O (3.01, 1.83, 0.20); Be (2.54, 2.91, 1.06); O (3.10, 4.48, 1.16); Be (3.69, 5.29, 0.10); O (3.68, 6.28, -0.91); Be (2.43, 6.90, -1.25); O (1.12, 3.22, 1.65); Be (1.60, 4.66, 1.51); O (0.94, 6.56, -1.69)

* * *

Table of single atoms of H and N, H18N4

Start (Å):
H -2.18 -1.50 -0.11
H -1.11 -1.50 0.02
H -0.15 -1.54 0.07
H 0.93 -1.53 0.04
H 2.07 -1.49 -0.01
H 2.34 -0.77 0.02
H 2.24 0.41 -0.04
H 2.23 1.50 0.04
H 1.06 1.49 0.04
H 0.16 1.54 -0.07
H -0.92 1.56 -0.12
H -1.92 1.55 0.03
H -2.20 0.54 -0.03
H -2.30 -0.52 0.02
N -2.37 -1.51 -1.13
N -2.31 -1.56 -2.34
H -2.21 1.47 -1.06
H -2.28 1.55 -2.31
N 2.20 -1.44 -1.13
N 2.25 -1.54 -2.28
H 2.32 1.52 -1.20
H 2.31 1.44 -2.21

Relaxed: 9 H2 (hydrogen) and 2 N2 (nitrogen)
Energy released: 2386 kJ/mol, ±2%

Relaxed positions (Å):
H (-2.79, -3.13, 0.22); H (-2.34, -2.87, 0.75); H (0.35, -2.73, 0.40); H (0.91, -2.35, 0.71); H (3.48, -1.27, 0.39); H (3.53, -0.83, 0.99); H (4.00, 1.94, 2.64); H (4.17, 1.82, 1.93); H (1.24, 2.33, 1.52); H (0.56, 2.42, 1.25); H (-2.17, 3.28, 1.42); H (-2.36, 3.12, 0.72); H (-3.52, 0.60, 0.86); H (-3.73, -0.04, 0.54); N (-4.07, -2.94, -2.51); N (-3.67, -2.96, -3.53); H (-3.39, 2.73, -3.71); H (-3.90, 2.27, -3.98); N (3.41, -2.26, -2.56); N (3.51, -2.03, -3.63); H (3.69, 1.30, -3.81); H (3.27, 1.29, -4.42)